# Enthalpies of isomers of C15H20N2O5S2, computed (isolated molecules, 298.15 K, machine-learned potential, ±1.4 kJ/mol)

| isomer | enthalpy above the lowest of these (kJ/mol) |
| --- | --- |
| NS(=O)(=O)c1ccccc1C[C@@](C=O)(C[C@@H]1CCSCN1)C(=O)O | 0.0 |
| NS(=O)(=O)c1ccccc1C[C@@](C=O)(C[C@H]1CCSCN1)C(=O)O | 1.8 |